**Computed heats of reaction (isolated molecules, 298.15 K, ±0.6 kcal/mol)**

reaction,type,ΔH (kcal/mol),ΔG (kcal/mol)
FC(F)(F)OC1C=N1 + [H][H] = FC(F)(F)OC1CN1,hydrogenation of the C=N bond,-33.5,-24.3
FC(F)(F)OC1C=N1 + ClCl = FC(F)(F)OC1(Cl)C=N1 + Cl,chlorination of a saturated carbon,-26.2,-25.1